# Reaction enthalpies from bond strengths (computed, isolated molecules, 298.15 K, bond dissociation enthalpies in kJ/mol, machine-learned potential, ±2 kJ/mol)

CS(=O)BCc1ccc(Cl)cc1 + chloromethane (CCl) -> Cc1ccc(Cl)cc1 + CS(=O)BCCl: ΔH 9.9 kJ/mol
  broken: C-C in CS(=O)BCc1ccc(Cl)cc1 401.4, C-Cl in chloromethane (CCl) 349.7
  formed: C-C in Cc1ccc(Cl)cc1 434.6, C-Cl in CS(=O)BCCl 306.6

CS(=O)CBc1ccc([N+](=O)[O-])cc1 + hydrogen ([H][H]) -> O=[NH+][O-] + CS(=O)CBc1ccccc1: ΔH -29.8 kJ/mol
  broken: N-C in CS(=O)CBc1ccc([N+](=O)[O-])cc1 299.8, H-H in hydrogen ([H][H]) 435.4
  formed: N-H in O=[NH+][O-] 294.5, C-H in CS(=O)CBc1ccccc1 470.5